Relaxed molecules: computed positions (Å); atoms in the order of the SMILES, hydrogens last

{"atoms": ["C", "O", "C", "C", "C", "F", "N", "C", "C", "C", "C", "H", "H", "H", "H", "H", "H", "H", "H", "H", "H", "H", "H", "H", "H", "H", "H"],
 "positions": [[0.883, 3.34, 0.19], [0.731, 1.944, 0.413], [-0.226, 1.26, -0.275], [-1.053, 2.0, -1.284], [-2.085, 1.099, -1.921], [-2.815, 1.858, -2.831], [-0.408, 0.025, -0.074], [0.427, -0.638, 0.919], [0.19, -2.14, 0.905], [0.943, -2.797, 2.053], [0.6, -2.739, -0.432], [1.716, 3.645, 0.813], [-0.009, 3.889, 0.489], [1.116, 3.557, -0.851], [-0.411, 2.412, -2.064], [-1.56, 2.845, -0.814], [-2.776, 0.698, -1.184], [-1.623, 0.277, -2.459], [0.203, -0.234, 1.911], [1.487, -0.433, 0.73], [-0.883, -2.302, 1.045], [2.017, -2.629, 1.952], [0.775, -3.874, 2.066], [0.63, -2.395, 3.018], [0.075, -2.254, -1.252], [1.674, -2.609, -0.59], [0.383, -3.807, -0.467]]}

Bonds of each atom but hydrogen, with their lengths:
C1: O2 1.422, H12 1.084, H13 1.089, H14 1.089
O2: C1 1.422, C3 1.363
C3: O2 1.363, C4 1.500, N7 1.264
C4: C3 1.500, C5 1.511, H15 1.091, H16 1.092
C5: C4 1.511, F6 1.392, H17 1.087, H18 1.086
F6: C5 1.392
N7: C3 1.264, C8 1.457
C8: N7 1.457, C9 1.521, H19 1.094, H20 1.096
C9: C8 1.521, C10 1.522, C11 1.521, H21 1.094
C10: C9 1.522, H22 1.092, H23 1.090, H24 1.091
C11: C9 1.521, H25 1.088, H26 1.093, H27 1.090

Double bond: C3=N7

SMILES: CO/C(CCF)=N\CC(C)C


{"atoms": ["C", "S", "C", "N", "C", "C", "C", "P", "C", "C", "H", "H", "H", "H", "H", "H", "H", "H", "H", "H", "H", "H", "H", "H", "H", "H"],
 "positions": [[-2.655, 1.212, 1.612], [-1.846, 0.585, 3.094], [-1.234, -1.002, 2.439], [-0.22, -0.915, 1.426], [1.042, -0.336, 1.831], [-0.617, -0.919, 0.114], [0.01, -0.517, -1.016], [1.59, 0.319, -1.293], [1.002, 1.617, -2.458], [2.307, -0.83, -2.539], [-1.941, 1.33, 0.8], [-3.071, 2.184, 1.865], [-3.462, 0.551, 1.303], [-0.839, -1.521, 3.312], [-2.079, -1.568, 2.048], [1.207, -0.572, 2.881], [1.059, 0.749, 1.709], [1.848, -0.755, 1.234], [-1.6, -1.362, -0.004], [-0.558, -0.727, -1.92], [1.861, 2.117, -2.907], [0.421, 2.359, -1.913], [0.383, 1.194, -3.251], [1.58, -1.087, -3.311], [3.173, -0.362, -3.007], [2.636, -1.744, -2.047]]}

Bonds of each atom but hydrogen, with their lengths:
C1: S2 1.801, H11 1.088, H12 1.087, H13 1.088
S2: C1 1.801, C3 1.823
C3: S2 1.823, N4 1.436, H14 1.090, H15 1.090
N4: C3 1.436, C5 1.446, C6 1.371
C5: N4 1.446, H16 1.089, H17 1.092, H18 1.087
C6: N4 1.371, C7 1.353, H19 1.085
C7: C6 1.353, P8 1.809, H20 1.088
P8: C7 1.809, C9 1.841, C10 1.840
C9: P8 1.841, H21 1.091, H22 1.089, H23 1.091
C10: P8 1.840, H24 1.091, H25 1.090, H26 1.089

Double bond: C6=C7

SMILES: CSCN(C)/C=C\P(C)C